Calculated isomers (isolated molecules, 298.15 K):

**C10H8F4O (±1 kJ/mol)**

| isomer | enthalpy above the lowest of these (kJ/mol) |
| --- | --- |
| Fc1ccc([C@H]2C[C@H]2OC(F)(F)F)cc1 | 5 |
| Fc1ccc([C@H]2C[C@@H]2OC(F)(F)F)cc1 | 0 |

**C8H9ClO2 (±0.9 kJ/mol)**

| isomer | enthalpy above the lowest of these (kJ/mol) |
| --- | --- |
| C#CC/C(O)=C\C(=O)CCCl | 34 |
| C#CC/C(O)=C/C(=O)CCCl | 0 |

**C3H9NO2Si (±1.4 kJ/mol)**

| isomer | enthalpy above the lowest of these (kJ/mol) |
| --- | --- |
| NC(=O)[SiH2]CCO | 95 |
| CCN([SiH3])C(=O)O | 0 |

**C9H10O (±1.9 kJ/mol)**

| isomer | enthalpy above the lowest of these (kJ/mol) |
| --- | --- |
| C#CC/C=C/C(=C)[C@H]1CO1 | 284 |
| C#CCC(=C)/C=C/[C@H]1CO1 | 282 |
| C#CC(=C)CO/C=C/C=C | 258 |
| C#CCCC#CCC(C)=O | 223 |
| CC#CCC#CCC(C)=O | 218 |
| C=CCC(=C=O)CC#CC | 201 |
| C=C(C)C(=C=O)CC#CC | 173 |
| C#C/C=C/C(=C)CC(C)=O | 149 |
| C=C(/C=C\C#CC)C(C)=O | 140 |
| CCC#CCc1ccco1 | 113 |
| c1ccc(OC2CC2)cc1 | 20 |
| Cc1ccc([C@H]2CO2)cc1 | 0 |